Calculated reaction thermochemistry (isolated molecules, 298.15 K, ±0.7 kcal/mol)

reaction: type; heat of reaction (kcal/mol)
CN(C)C1C=C1N + Cl (hydrogen chloride) → CN(C)C1C(N)C1Cl: addition of hydrogen chloride to the C=C bond; -30.4
c1cc(CCC2CO2)ccn1 + ClCl (chlorine) → Clc1cnccc1CCC1CO1 + Cl (hydrogen chloride): chlorination of the aromatic ring; -29.5
c1ncc2c(n1)CCCC2 + O[N+](=O)[O-] (nitric acid) → O=[N+]([O-])c1ncnc2c1CCCC2 + O (water): nitration of the aromatic ring with nitric acid; -26.9
OCc1cccc(C=NO)c1 + ClCl (chlorine) → ON=Cc1cccc(C(O)Cl)c1 + Cl (hydrogen chloride): chlorination of a saturated carbon; -32.8